Computed isomers (gas phase, 298.15 K)

**C9H12N2O4S (±0.7 kcal/mol)**

| isomer | enthalpy above the lowest of these (kcal/mol) |
| --- | --- |
| C=CO[C@@H]1COCO[C@H]1SCc1cnon1 | 99.4 |
| CCCNS(=O)(=O)c1cccc([N+](=O)[O-])c1 | 73.9 |
| COc1cnoc1/C(=C/N)OC(=O)CSC | 63.2 |
| NS(=O)(=O)c1ccccc1C[C@@H](O)/C=N\O | 46.8 |
| CC(=O)Nc1cccc(S(=O)(=O)NCO)c1 | 0.9 |
| NC(=O)CNS(=O)(=O)c1cccc(CO)c1 | 0.0 |

**C6H13ClSi (±0.18 kcal/mol)**

| isomer | enthalpy above the lowest of these (kcal/mol) |
| --- | --- |
| C[Si](C)(C)[C@@H]1C[C@@H]1Cl | 0.1 |
| C[Si](C)(C)[C@@H]1C[C@H]1Cl | 0.0 |

**C17H29N5O (±0.3 kcal/mol)**

| isomer | enthalpy above the lowest of these (kcal/mol) |
| --- | --- |
| NC[C@@]12CCC[C@]13C[C@@H](CCc1ncc[nH]1)C[C@@H]3N[C@@H](NO)C2 | 7.4 |
| NC[C@@]12CCC[C@@]13C[C@H](CCc1ncc[nH]1)C[C@@H]3N[C@@H](NO)C2 | 3.7 |
| NC[C@@]12CCC[C@@]13C[C@H](CCc1ncc[nH]1)C[C@@H]3N[C@H](NO)C2 | 2.8 |
| NC[C@@]12CCC[C@@]13C[C@@H](CCc1ncc[nH]1)C[C@@H]3N[C@@H](NO)C2 | 0.0 |

**C16H24FN3O3 (±0.3 kcal/mol)**

| isomer | enthalpy above the lowest of these (kcal/mol) |
| --- | --- |
| CN[C@@H](F)[C@](C)(C(=O)OC)[C@H]1Cc2ccc(OCCN)cc2N1 | 1.8 |
| CN[C@@H](F)[C@@](C)(C(=O)OC)[C@H]1Cc2ccc(OCCN)cc2N1 | 0.7 |
| CN[C@@H](F)[C@@](C)(C(=O)OC)[C@@H]1Cc2ccc(OCCN)cc2N1 | 0.3 |
| CN[C@@H](F)[C@](C)(C(=O)OC)[C@@H]1Cc2ccc(OCCN)cc2N1 | 0.0 |